Deprotonation enthalpies of CC(=O)NCC(=O)Nc1cccc(N)c1, computed (isolated molecules, 298.15 K, from a machine-learned potential, ±3 kJ/mol)

ion formed: atom | deprotonation enthalpy (kJ/mol)
- CC(=O)NCC(=O)[N-]c1cccc(N)c1: N | 1425.3
- CC(=O)[N-]CC(=O)Nc1cccc(N)c1: N | 1434.5
- CC(=O)N[CH-]C(=O)Nc1cccc(N)c1: C | 1497.3
- [CH2-]C(=O)NCC(=O)Nc1cccc(N)c1: C | 1506.1
- CC(=O)NCC(=O)Nc1cccc([NH-])c1: N | 1507.9